Computed conformers of CCC(=O)/C=C(\O)CF (isolated molecules, atoms numbered as in the SMILES, hydrogens last, from a machine-learned potential, ±0.1 kcal/mol):

conformer,shape,relative energy (kcal/mol)
1,C1-C2-C3-O4 0°; C2-C3-C5-C6 -180°; C5-C6-O7-H16 0°; C5-C6-C8-F9 0°; hydrogen bond O7-H···O4 1.65 Å,0.00
2,C1-C2-C3-O4 107°; C2-C3-C5-C6 178°; C5-C6-O7-H16 0°; C5-C6-C8-F9 0°; hydrogen bond O7-H···O4 1.64 Å,0.76
3,C1-C2-C3-O4 -68°; C2-C3-C5-C6 -179°; C5-C6-O7-H16 0°; C5-C6-C8-F9 0°; hydrogen bond O7-H···O4 1.63 Å,0.87

18
CCC(=O)/C=C(\O)CF conformer 1, 0.00 kcal/mol
C -1.1170 1.4906 -2.4995
C -0.2097 1.4130 -1.2869
C -0.3384 0.1221 -0.5195
O -1.1257 -0.7573 -0.8901
C 0.4886 -0.0478 0.6589
C 0.4083 -1.1905 1.3797
O -0.3966 -2.2020 1.0812
C 1.2118 -1.4740 2.6081
F 2.0383 -0.4179 2.9150
H -0.8957 0.6892 -3.2007
H -0.9878 2.4432 -3.0091
H -2.1602 1.3908 -2.2092
H 0.8415 1.5202 -1.5669
H -0.4095 2.2277 -0.5859
H 1.1696 0.7268 0.9699
H -0.8799 -1.9195 0.2609
H 1.8214 -2.3627 2.4464
H 0.5408 -1.6520 3.4479

18
CCC(=O)/C=C(\O)CF conformer 2, 0.76 kcal/mol
C -1.7654 0.0152 1.9978
C -0.4530 -0.7651 1.9109
C 0.4822 -0.1315 0.9170
O 1.4760 0.4968 1.3074
C 0.1670 -0.2495 -0.4920
C 0.9662 0.3417 -1.4120
O 2.0506 1.0411 -1.1103
C 0.7363 0.2897 -2.8885
F -0.3901 -0.4411 -3.1885
H -2.4322 -0.4441 2.7243
H -2.2752 0.0373 1.0360
H -1.5800 1.0425 2.3068
H 0.0497 -0.7828 2.8752
H -0.6541 -1.7921 1.6012
H -0.6969 -0.8025 -0.8209
H 2.1120 1.0132 -0.1175
H 0.6114 1.3023 -3.2713
H 1.5955 -0.1709 -3.3755

18
CCC(=O)/C=C(\O)CF conformer 3, 0.87 kcal/mol
C 0.5769 -2.1745 -1.8096
C 1.3358 -1.2884 -0.8230
C 0.5907 0.0012 -0.5967
O 0.4993 0.8176 -1.5266
C -0.0252 0.2475 0.6875
C -0.7144 1.3985 0.8897
O -0.8676 2.3363 -0.0310
C -1.3881 1.7671 2.1723
F -1.2189 0.7864 3.1212
H 1.1372 -3.0839 -2.0160
H 0.4191 -1.6430 -2.7453
H -0.3954 -2.4588 -1.4087
H 2.3126 -1.0317 -1.2332
H 1.4864 -1.8054 0.1236
H 0.0582 -0.4680 1.4876
H -0.3869 1.9936 -0.8353
H -2.4544 1.9068 1.9954
H -0.9653 2.6988 2.5481